Reaction enthalpies from bond strengths, computed (isolated molecules, 298.15 K, bond dissociation enthalpies in kJ/mol, machine-learned potential, ±2 kJ/mol)

CC1CCC(CN)C1 + hydrogen fluoride (F) -> NCC1CCC(F)C1 + methane (C)
Broken: C-C in CC1CCC(CN)C1 361, F-H in hydrogen fluoride (F) 570
Formed: C-F in NCC1CCC(F)C1 473, C-H in methane (C) 438
ΔH = 931 - 911 = 20 kJ/mol